# Conformers of NC(=O)/C=C/C=N\Oc1ccccc1 (computed, gas phase, atoms numbered as in the SMILES, hydrogens last, ±0.4 kJ/mol)

conformer  shape                                                                                     ΔE (kJ/mol)
1          H15-N1-C2-O3 1°; N1-C2-C4-C5 180°; C4-C5-C6-N7 -180°; C6-N7-O8-C9 180°; N7-O8-C9-C10 -1°  0.0
2          H15-N1-C2-O3 -9°; N1-C2-C4-C5 21°; C4-C5-C6-N7 -180°; C6-N7-O8-C9 -179°; N7-O8-C9-C10 4°  3.5